Conformers (computed, isolated molecules, atoms numbered as in the SMILES, hydrogens last, ±0.004 eV):

C[Si](C)(C)[P@@H]CCCO

| conformer | shape | ΔE (eV) |
| --- | --- | --- |
| 1 | C1-Si2-P5-C6 89°; Si2-P5-C6-C7 -75°; P5-C6-C7-C8 -58°; C6-C7-C8-O9 77°; C7-C8-O9-H26 -72° | 0.000 |
| 2 | C1-Si2-P5-C6 -47°; Si2-P5-C6-C7 176°; P5-C6-C7-C8 66°; C6-C7-C8-O9 62°; C7-C8-O9-H26 -173° | 0.016 |
| 3 | C1-Si2-P5-C6 -53°; Si2-P5-C6-C7 169°; P5-C6-C7-C8 177°; C6-C7-C8-O9 63°; C7-C8-O9-H26 -179° | 0.020 |
| 4 | C1-Si2-P5-C6 74°; Si2-P5-C6-C7 -89°; P5-C6-C7-C8 174°; C6-C7-C8-O9 -64°; C7-C8-O9-H26 178° | 0.025 |
| 5 | C1-Si2-P5-C6 68°; Si2-P5-C6-C7 172°; P5-C6-C7-C8 178°; C6-C7-C8-O9 62°; C7-C8-O9-H26 66° | 0.028 |

CC(=O)C/C=N\OC(=O)CC(C)(C)C

| conformer | shape | ΔE (eV) |
| --- | --- | --- |
| 1 | C1-C2-C4-C5 -176°; C2-C4-C5-N6 -177°; C5-N6-O7-C8 178°; N6-O7-C8-O9 179°; O7-C8-C10-C11 -178° | 0.000 |
| 2 | C1-C2-C4-C5 -44°; C2-C4-C5-N6 -54°; C5-N6-O7-C8 -168°; N6-O7-C8-O9 2°; O7-C8-C10-C11 -94° | 0.013 |
| 3 | C1-C2-C4-C5 -72°; C2-C4-C5-N6 98°; C5-N6-O7-C8 168°; N6-O7-C8-O9 -6°; O7-C8-C10-C11 -105° | 0.029 |
| 4 | C1-C2-C4-C5 76°; C2-C4-C5-N6 -96°; C5-N6-O7-C8 -177°; N6-O7-C8-O9 -179°; O7-C8-C10-C11 179° | 0.039 |

O=[N+]([O-])CSSCCCO

| conformer | shape | ΔE (eV) |
| --- | --- | --- |
| 1 | O1-N2-C4-S5 114°; N2-C4-S5-S6 -82°; C4-S5-S6-C7 104°; S5-S6-C7-C8 -71°; S6-C7-C8-C9 -66°; hydrogen bond O10-H···O1 2.19 Å | 0.000 |
| 2 | O1-N2-C4-S5 -132°; N2-C4-S5-S6 57°; C4-S5-S6-C7 -101°; S5-S6-C7-C8 150°; S6-C7-C8-C9 -79°; hydrogen bond O10-H···O3 2.10 Å | 0.017 |
| 3 | O1-N2-C4-S5 -97°; N2-C4-S5-S6 70°; C4-S5-S6-C7 84°; S5-S6-C7-C8 -123°; S6-C7-C8-C9 64° | 0.041 |
| 4 | O1-N2-C4-S5 -84°; N2-C4-S5-S6 -71°; C4-S5-S6-C7 94°; S5-S6-C7-C8 -167°; S6-C7-C8-C9 82°; hydrogen bond O10-H···O3 2.20 Å | 0.043 |
| 5 | O1-N2-C4-S5 81°; N2-C4-S5-S6 81°; C4-S5-S6-C7 -90°; S5-S6-C7-C8 -65°; S6-C7-C8-C9 179° | 0.069 |

CC(=O)c1ccnc(COc2ncccn2)n1

| conformer | shape | ΔE (eV) |
| --- | --- | --- |
| 1 | C1-C2-C4-C5 177°; N7-C8-C9-O10 177°; C8-C9-O10-C11 71°; C9-O10-C11-N12 -172° | 0.000 |
| 2 | C1-C2-C4-C5 180°; N7-C8-C9-O10 7°; C8-C9-O10-C11 70°; C9-O10-C11-N12 4° | 0.042 |